## Calculated tautomeric equilibria (isolated molecules, 298.15 K, machine-learned potential, ±0.4 kcal/mol)

tautomer A,tautomer B,ΔH (A to B) (kcal/mol),ΔG (A to B) (kcal/mol)
NCNC(=O)CC1CC1,NCNC(O)=CC1CC1,23.1,23.4
NCNC(=O)CC1CC1,NCN=C(O)CC1CC1,12.5,12.8
O=C1CCCCN1S,OC1=CCCCN1S,18.5,19.0